Bond strengths of NCc1ccc2ccccc2n1, computed (gas phase, 298.15 K, machine-learned potential, ±2 kJ/mol):

bond  radicals formed                              bond dissociation enthalpy (kJ/mol)
C-N   [NH2] (amino radical) + [CH2]c1ccc2ccccc2n1  313
C-H   N[CH]c1ccc2ccccc2n1 + [H] (hydrogen atom)    315
C-C   [CH2]N + [c]1ccc2ccccc2n1                    383
N-H   [NH]Cc1ccc2ccccc2n1 + [H] (hydrogen atom)    417
C-H   NCc1c[c]c2ccccc2n1 + [H] (hydrogen atom)     469
C-H   NCc1ccc2cc[c]cc2n1 + [H] (hydrogen atom)     471
C-H   NCc1[c]cc2ccccc2n1 + [H] (hydrogen atom)     472
C-H   NCc1ccc2[c]cccc2n1 + [H] (hydrogen atom)     472
C-H   NCc1ccc2c[c]ccc2n1 + [H] (hydrogen atom)     473
C-H   NCc1ccc2ccc[c]c2n1 + [H] (hydrogen atom)     480